Calculated electron affinities of radicals (gas phase, 298.15 K, ±0.7 kcal/mol):

{"radical": "CCOc1c([N+](=O)[O-])ccc(OC)c1N=NC1=C[N]C=C1", "anion": "CCOc1c([N+](=O)[O-])ccc(OC)c1N=Nc1cc[n-]c1", "electron_affinity_kcal_per_mol": 72.7}